Computed bond strengths (isolated molecules, 298.15 K, from a machine-learned potential, ±0.02 eV)

Cc1ccc(C(=O)CCl)cc1:

bond	radicals formed	bond dissociation enthalpy (eV)
C-H	Cc1[c]cc(C(=O)CCl)cc1 + hydrogen atom, [H]	4.889
C-H	Cc1c[c]c(C(=O)CCl)cc1 + hydrogen atom, [H]	4.854
C-C	methyl radical, [CH3] + O=C(CCl)c1cc[c]cc1	4.507
C-C	Cc1cc[c]cc1 + O=[C]CCl	4.261
C-H	Cc1ccc(C(=O)[CH]Cl)cc1 + hydrogen atom, [H]	3.915
C-H	[CH2]c1ccc(C(=O)CCl)cc1 + hydrogen atom, [H]	3.850
C-C	Cc1ccc([C]=O)cc1 + [CH2]Cl	3.438
C-Cl	[CH2]C(=O)c1ccc(C)cc1 + chlorine atom, [Cl]	3.285

Cc1ccc(CC(=O)C2CCC2)cc1:

bond	radicals formed	bond dissociation enthalpy (eV)
C-H	Cc1[c]cc(CC(=O)C2CCC2)cc1 + hydrogen atom, [H]	4.877
C-H	Cc1c[c]c(CC(=O)C2CCC2)cc1 + hydrogen atom, [H]	4.875
C-C	methyl radical, [CH3] + O=C(Cc1cc[c]cc1)C1CCC1	4.489
C-H	Cc1ccc(CC(=O)C2C[CH]C2)cc1 + hydrogen atom, [H]	4.348
C-H	Cc1ccc(CC(=O)C2[CH]CC2)cc1 + hydrogen atom, [H]	4.346
C-C	Cc1cc[c]cc1 + [CH2]C(=O)C1CCC1	4.246
C-H	Cc1ccc(CC(=O)[C]2CCC2)cc1 + hydrogen atom, [H]	3.928
C-H	[CH2]c1ccc(CC(=O)C2CCC2)cc1 + hydrogen atom, [H]	3.876
C-C	Cc1ccc(C[C]=O)cc1 + [CH]1CCC1	3.722
C-H	Cc1ccc([CH]C(=O)C2CCC2)cc1 + hydrogen atom, [H]	3.633
C-C	[CH2]c1ccc(C)cc1 + O=[C]C1CCC1	3.117

Cc1ccc(CC(=O)CC#N)cc1:

bond	radicals formed	bond dissociation enthalpy (eV)
C-C	[CH2]C(=O)Cc1ccc(C)cc1 + [C]#N	4.933
C-H	Cc1c[c]c(CC(=O)CC#N)cc1 + hydrogen atom, [H]	4.895
C-H	Cc1[c]cc(CC(=O)CC#N)cc1 + hydrogen atom, [H]	4.885
C-C	methyl radical, [CH3] + N#CCC(=O)Cc1cc[c]cc1	4.498
C-C	Cc1cc[c]cc1 + [CH2]C(=O)CC#N	4.240
C-H	Cc1ccc(CC(=O)[CH]C#N)cc1 + hydrogen atom, [H]	3.899
C-H	[CH2]c1ccc(CC(=O)CC#N)cc1 + hydrogen atom, [H]	3.884
C-H	Cc1ccc([CH]C(=O)CC#N)cc1 + hydrogen atom, [H]	3.610
C-C	Cc1ccc(C[C]=O)cc1 + [CH2]C#N	3.313
C-C	[CH2]c1ccc(C)cc1 + N#CC[C]=O	3.260

Cc1ccc(CC(=O)Cl)cc1:

bond	radicals formed	bond dissociation enthalpy (eV)
C-H	Cc1c[c]c(CC(=O)Cl)cc1 + hydrogen atom, [H]	4.893
C-H	Cc1[c]cc(CC(=O)Cl)cc1 + hydrogen atom, [H]	4.890
C-C	methyl radical, [CH3] + O=C(Cl)Cc1cc[c]cc1	4.497
C-C	Cc1cc[c]cc1 + [CH2]C(=O)Cl	4.257
C-H	[CH2]c1ccc(CC(=O)Cl)cc1 + hydrogen atom, [H]	3.883
C-Cl	Cc1ccc(C[C]=O)cc1 + chlorine atom, [Cl]	3.655
C-H	Cc1ccc([CH]C(=O)Cl)cc1 + hydrogen atom, [H]	3.583
C-C	[CH2]c1ccc(C)cc1 + O=[C]Cl	3.207

Cc1ccc(CC(=O)N(C)C)cc1:

bond	radicals formed	bond dissociation enthalpy (eV)
C-H	Cc1[c]cc(CC(=O)N(C)C)cc1 + hydrogen atom, [H]	4.874
C-H	Cc1c[c]c(CC(=O)N(C)C)cc1 + hydrogen atom, [H]	4.869
C-C	methyl radical, [CH3] + CN(C)C(=O)Cc1cc[c]cc1	4.484
C-C	Cc1cc[c]cc1 + [CH2]C(=O)N(C)C	4.346
C-H	[CH2]N(C)C(=O)Cc1ccc(C)cc1 + hydrogen atom, [H]	4.007
C-N	Cc1ccc(C[C]=O)cc1 + C[N]C	3.944
C-H	[CH2]c1ccc(CC(=O)N(C)C)cc1 + hydrogen atom, [H]	3.875
C-N	C[N]C(=O)Cc1ccc(C)cc1 + methyl radical, [CH3]	3.823
C-H	Cc1ccc([CH]C(=O)N(C)C)cc1 + hydrogen atom, [H]	3.743
C-C	[CH2]c1ccc(C)cc1 + CN(C)[C]=O	3.159

Cc1ccc(CC(=O)c2ccc(F)cc2)cc1:

bond	radicals formed	bond dissociation enthalpy (eV)
C-F	Cc1ccc(CC(=O)c2cc[c]cc2)cc1 + fluorine atom, [F]	5.501
C-H	Cc1ccc(CC(=O)c2c[c]c(F)cc2)cc1 + hydrogen atom, [H]	4.992
C-H	Cc1[c]cc(CC(=O)c2ccc(F)cc2)cc1 + hydrogen atom, [H]	4.880
C-H	Cc1c[c]c(CC(=O)c2ccc(F)cc2)cc1 + hydrogen atom, [H]	4.869
C-H	Cc1ccc(CC(=O)c2[c]cc(F)cc2)cc1 + hydrogen atom, [H]	4.848
C-C	methyl radical, [CH3] + O=C(Cc1cc[c]cc1)c1ccc(F)cc1	4.491
C-C	Cc1ccc(C[C]=O)cc1 + Fc1cc[c]cc1	4.312
C-C	Cc1cc[c]cc1 + [CH2]C(=O)c1ccc(F)cc1	4.233
C-H	[CH2]c1ccc(CC(=O)c2ccc(F)cc2)cc1 + hydrogen atom, [H]	3.877
C-H	Cc1ccc([CH]C(=O)c2ccc(F)cc2)cc1 + hydrogen atom, [H]	3.623
C-C	[CH2]c1ccc(C)cc1 + O=[C]c1ccc(F)cc1	3.117

N#CC(=O)CC=O:

bond	radicals formed	bond dissociation enthalpy (eV)
C-C	[C]#N + O=[C]CC=O	4.502
C-H	N#CC(=O)C[C]=O + hydrogen atom, [H]	3.894
C-H	N#CC(=O)[CH]C=O + hydrogen atom, [H]	3.883
C-C	N#C[C]=O + [CH2]C=O	3.322
C-C	[CH2]C(=O)C#N + formyl radical, [CH]=O	3.169

N#CC(=O)CCC(=O)O:

bond	radicals formed	bond dissociation enthalpy (eV)
O-H	N#CC(=O)CCC([O])=O + hydrogen atom, [H]	4.836
C-O	N#CC(=O)CC[C]=O + hydroxyl radical, [OH]	4.800
C-C	[C]#N + O=[C]CCC(=O)O	4.608
C-H	N#CC(=O)C[CH]C(=O)O + hydrogen atom, [H]	4.182
C-C	[CH2]CC(=O)C#N + O=[C]O	4.050
C-H	N#CC(=O)[CH]CC(=O)O + hydrogen atom, [H]	4.003
C-C	N#C[C]=O + [CH2]CC(=O)O	3.830
C-C	[CH2]C(=O)C#N + [CH2]C(=O)O	3.492